Computed conformers (gas phase, atoms numbered as in the SMILES, hydrogens last, ±0.4 kJ/mol)

**COC(=O)[C@@](O)(C#N)CC(C)=O**

conformer: shape | ΔE (kJ/mol)
1: C1-O2-C3-O4 4°; O2-C3-C5-O6 170°; C3-C5-O6-H16 13°; C3-C5-C9-C10 54°; C5-C9-C10-C11 155°; hydrogen bond O6-H···O4 2.03 Å | 0.0
2: C1-O2-C3-O4 -1°; O2-C3-C5-O6 -59°; C3-C5-O6-H16 -173°; C3-C5-C9-C10 177°; C5-C9-C10-C11 159°; hydrogen bond O6-H···O12 1.92 Å | 10.3

**OCC[C@@H]1C=C1c1ccc(Cl)cc1**

1: H14-O1-C2-C3 -60°; O1-C2-C3-C4 -62°; C2-C3-C4-C5 162°; C5-C6-C7-C8 -6° | 0.0
2: H14-O1-C2-C3 -178°; O1-C2-C3-C4 -64°; C2-C3-C4-C5 172°; C5-C6-C7-C8 5° | 0.9
3: H14-O1-C2-C3 -73°; O1-C2-C3-C4 73°; C2-C3-C4-C5 35°; C5-C6-C7-C8 -177° | 1.2
4: H14-O1-C2-C3 -56°; O1-C2-C3-C4 62°; C2-C3-C4-C5 -93°; C5-C6-C7-C8 -177° | 2.6
5: H14-O1-C2-C3 179°; O1-C2-C3-C4 -64°; C2-C3-C4-C5 -84°; C5-C6-C7-C8 -2° | 4.6

**NCOC(=S)CCc1ccccc1**

1: H14-N1-C2-O3 54°; N1-C2-O3-C4 74°; C2-O3-C4-S5 5°; O3-C4-C6-C7 105°; C4-C6-C7-C8 -53° | 0.0
2: H14-N1-C2-O3 -62°; N1-C2-O3-C4 -161°; C2-O3-C4-S5 -10°; O3-C4-C6-C7 -92°; C4-C6-C7-C8 55° | 4.9
3: H14-N1-C2-O3 58°; N1-C2-O3-C4 76°; C2-O3-C4-S5 1°; O3-C4-C6-C7 85°; C4-C6-C7-C8 -178° | 6.8
4: H14-N1-C2-O3 -61°; N1-C2-O3-C4 179°; C2-O3-C4-S5 2°; O3-C4-C6-C7 58°; C4-C6-C7-C8 58° | 11.9
5: H14-N1-C2-O3 -62°; N1-C2-O3-C4 180°; C2-O3-C4-S5 0°; O3-C4-C6-C7 84°; C4-C6-C7-C8 -179° | 17.6

**C=COC(=O)Cc1ccc(Cl)cc1**

1: C1-C2-O3-C4 -178°; C2-O3-C4-O5 -2°; O3-C4-C6-C7 -82°; C4-C6-C7-C8 101° | 0.0
2: C1-C2-O3-C4 -178°; C2-O3-C4-O5 2°; O3-C4-C6-C7 88°; C4-C6-C7-C8 -98° | 0.1
3: C1-C2-O3-C4 -180°; C2-O3-C4-O5 0°; O3-C4-C6-C7 -180°; C4-C6-C7-C8 90° | 2.0